Effects of one substituent (computed, isolated molecules, 298.15 K, machine-learned potential, ±2 kJ/mol)

Bond dissociation enthalpy

substituent: molecule; product; bond dissociation enthalpy (kJ/mol)
fluoromethyl: O=CCSSCCF; O=C[CH]SSCCF + [H]; 357
H: CSSCC=O; CSS[CH]C=O + [H]; 358
4-pyridyl: O=CCSSCc1ccncc1; O=C[CH]SSCc1ccncc1 + [H]; 359
benzyl: O=CCSSCCc1ccccc1; O=C[CH]SSCCc1ccccc1 + [H]; 359
methyl: CCSSCC=O; CCSS[CH]C=O + [H]; 359
2-thienyl: O=CCSSCc1cccs1; O=C[CH]SSCc1cccs1 + [H]; 361
trifluoromethoxy: O=CCSSCOC(F)(F)F; O=C[CH]SSCOC(F)(F)F + [H]; 363
vinyl: C=CCSSCC=O; C=CCSS[CH]C=O + [H]; 367

substituent: molecule; product; bond dissociation enthalpy (kJ/mol)
formyl: CC(=O)CNCC=O; CC(=O)CN[CH]C=O + [H]; 315
acetyl: CC(=O)CNCC(C)=O; CC(=O)[CH]NCC(C)=O + [H]; 318
vinyl: C=CCNCC(C)=O; C=C[CH]NCC(C)=O + [H]; 325
carboxy: CC(=O)CNCC(=O)O; CC(=O)CN[CH]C(=O)O + [H]; 333
ethynyl: C#CCNCC(C)=O; C#C[CH]NCC(C)=O + [H]; 336
methoxycarbonyl: COC(=O)CNCC(C)=O; COC(=O)[CH]NCC(C)=O + [H]; 337
cyano: CC(=O)CNCC#N; CC(=O)CN[CH]C#N + [H]; 342
phenyl: CC(=O)CNCc1ccccc1; CC(=O)CN[CH]c1ccccc1 + [H]; 344
carbamoyl: CC(=O)CNCC(N)=O; CC(=O)CN[CH]C(N)=O + [H]; 360
nitro: CC(=O)CNC[N+](=O)[O-]; CC(=O)CN[CH][N+](=O)[O-] + [H]; 363
methylthio: CSCNCC(C)=O; CS[CH]NCC(C)=O + [H]; 379
mercapto: CC(=O)CNCS; CC(=O)CN[CH]S + [H]; 379
trifluoromethyl: CC(=O)CNCC(F)(F)F; CC(=O)CN[CH]C(F)(F)F + [H]; 381
cyclopropyl: CC(=O)CNCC1CC1; CC(=O)CN[CH]C1CC1 + [H]; 382
benzyl: CC(=O)CNCCc1ccccc1; CC(=O)CN[CH]Cc1ccccc1 + [H]; 382
aminomethyl: CC(=O)CNCCN; CC(=O)CN[CH]CN + [H]; 382
methyl: CCNCC(C)=O; C[CH]NCC(C)=O + [H]; 382
ethyl: CCCNCC(C)=O; CC[CH]NCC(C)=O + [H]; 383
isopropyl: CC(=O)CNCC(C)C; CC(=O)CN[CH]C(C)C + [H]; 383
methylsulfonyl: CC(=O)CNCS(C)(=O)=O; CC(=O)CN[CH]S(C)(=O)=O + [H]; 384
tert-butyl: CC(=O)CNCC(C)(C)C; CC(=O)CN[CH]C(C)(C)C + [H]; 385
H: CNCC(C)=O; [CH2]NCC(C)=O + [H]; 385
amino: CC(=O)CNCN; CC(=O)CN[CH]N + [H]; 387
dimethylamino: CC(=O)CNCN(C)C; CC(=O)CN[CH]N(C)C + [H]; 389
methoxy: COCNCC(C)=O; CO[CH]NCC(C)=O + [H]; 391
hydroxymethyl: CC(=O)CNCCO; CC(=O)CN[CH]CO + [H]; 395
hydroxy: CC(=O)CNCO; CC(=O)CN[CH]O + [H]; 395
acetamido: CC(=O)CNCNC(C)=O; CC(=O)CN[CH]NC(C)=O + [H]; 400
acetoxy: CC(=O)CNCOC(C)=O; CC(=O)CN[CH]OC(C)=O + [H]; 401
bromo: CC(=O)CNCBr; CC(=O)CN[CH]Br + [H]; 404
chloro: CC(=O)CNCCl; CC(=O)CN[CH]Cl + [H]; 405
fluoro: CC(=O)CNCF; CC(=O)CN[CH]F + [H]; 411

Deprotonation enthalpy

substituent: molecule; product; deprotonation enthalpy (kJ/mol)
nitro: CC(C)CCCCC[N+](=O)[O-]; CC(C)CCCC[CH-][N+](=O)[O-]; 1480
formyl: CC(C)CCCCCC=O; CC(C)CCCC[CH-]C=O; 1512
acetyl: CC(=O)CCCCCC(C)C; CC(=O)[CH-]CCCCC(C)C; 1528
carboxy: CC(C)CCCCCC(=O)O; CC(C)CCCC[CH-]C(=O)O; 1532
methylsulfonyl: CC(C)CCCCCS(C)(=O)=O; CC(C)CCCC[CH-]S(C)(=O)=O; 1534
methoxycarbonyl: COC(=O)CCCCCC(C)C; COC(=O)[CH-]CCCCC(C)C; 1546
carbamoyl: CC(C)CCCCCC(N)=O; CC(C)CCCC[CH-]C(N)=O; 1559
cyano: CC(C)CCCCCC#N; CC(C)CCCC[CH-]C#N; 1560